Bond lengths and angles, computed (gas phase, atoms numbered as in the SMILES, hydrogens last)

CC(=O)Nc1ccc(C2CC2)s1:

| bond | length (Å) |
| --- | --- |
| C1-C2 | 1.507 |
| C2=O3 | 1.216 |
| C2-N4 | 1.366 |
| N4-C5 | 1.396 |
| C5:C6 | 1.367 |
| C6:C7 | 1.422 |
| C7:C8 | 1.364 |
| C8-C9 | 1.478 |
| C9-C10 | 1.503 |
| C10-C11 | 1.502 |
| C8:S12 | 1.731 |
| S12:C5 | 1.725 |
| C11-C9 | 1.508 |
| C1-H13 | 1.088 |
| C1-H14 | 1.089 |
| C1-H15 | 1.086 |
| N4-H16 | 1.004 |
| C6-H17 | 1.080 |
| C7-H18 | 1.080 |
| C9-H19 | 1.082 |
| C10-H20 | 1.079 |
| C10-H21 | 1.079 |
| C11-H22 | 1.079 |
| C11-H23 | 1.079 |

| angle | value (degrees) |
| --- | --- |
| C1-C2-O3 | 122.9 |
| C1-C2-N4 | 115.2 |
| O3-C2-N4 | 121.9 |
| C2-N4-C5 | 125.1 |
| N4-C5-C6 | 124.9 |
| N4-C5-S12 | 123.0 |
| C6-C5-S12 | 112.2 |
| C5-C6-C7 | 112.0 |
| C6-C7-C8 | 113.1 |
| C7-C8-C9 | 129.0 |
| C7-C8-S12 | 111.4 |
| C9-C8-S12 | 119.6 |
| C8-C9-C10 | 119.4 |
| C8-C9-C11 | 119.9 |

O=C(O)c1cccnc1C(=O)OO:

| bond | length (Å) |
| --- | --- |
| O1=C2 | 1.203 |
| C2-O3 | 1.346 |
| C2-C4 | 1.483 |
| C4:C5 | 1.392 |
| C5:C6 | 1.385 |
| C6:C7 | 1.390 |
| C7:N8 | 1.335 |
| N8:C9 | 1.331 |
| C9-C10 | 1.502 |
| C10=O11 | 1.202 |
| C10-O12 | 1.338 |
| O12-O13 | 1.438 |
| C9:C4 | 1.396 |
| O3-H14 | 0.965 |
| C5-H15 | 1.079 |
| C6-H16 | 1.079 |
| C7-H17 | 1.081 |
| O13-H18 | 0.980 |

| angle | value (degrees) |
| --- | --- |
| O1-C2-O3 | 123.1 |
| O1-C2-C4 | 124.4 |
| O3-C2-C4 | 112.5 |
| C2-C4-C5 | 122.1 |
| C2-C4-C9 | 120.0 |
| C5-C4-C9 | 117.9 |
| C4-C5-C6 | 118.8 |
| C5-C6-C7 | 118.6 |
| C6-C7-N8 | 123.5 |
| C7-N8-C9 | 117.4 |
| N8-C9-C10 | 113.6 |
| N8-C9-C4 | 123.8 |
| C10-C9-C4 | 122.6 |
| C9-C10-O11 | 125.7 |

NNc1[nH]ccc1/N=C\[C@H]1CCOc2sccc21:

| bond | length (Å) |
| --- | --- |
| N1-N2 | 1.426 |
| N2-C3 | 1.390 |
| C3:N4 | 1.353 |
| N4:C5 | 1.380 |
| C5:C6 | 1.367 |
| C6:C7 | 1.443 |
| C7-N8 | 1.392 |
| N8=C9 | 1.277 |
| C9-C10 | 1.507 |
| C10-C11 | 1.531 |
| C11-C12 | 1.517 |
| C12-O13 | 1.433 |
| O13-C14 | 1.352 |
| C14:S15 | 1.722 |
| S15:C16 | 1.724 |
| C16:C17 | 1.361 |
| C17:C18 | 1.431 |
| C7:C3 | 1.385 |
| C18-C10 | 1.509 |
| C18:C14 | 1.366 |
| N1-H19 | 1.015 |
| N1-H20 | 1.009 |
| N2-H21 | 1.013 |
| N4-H22 | 1.003 |
| C5-H23 | 1.074 |
| C6-H24 | 1.075 |
| C9-H25 | 1.089 |
| C10-H26 | 1.092 |
| C11-H27 | 1.091 |
| C11-H28 | 1.093 |
| C12-H29 | 1.086 |
| C12-H30 | 1.094 |
| C16-H31 | 1.076 |
| C17-H32 | 1.080 |

| angle | value (degrees) |
| --- | --- |
| N1-N2-C3 | 112.4 |
| N2-C3-N4 | 122.2 |
| N2-C3-C7 | 128.7 |
| N4-C3-C7 | 109.0 |
| C3-N4-C5 | 109.4 |
| N4-C5-C6 | 108.4 |
| C5-C6-C7 | 107.2 |
| C6-C7-N8 | 135.9 |
| C6-C7-C3 | 106.0 |
| N8-C7-C3 | 118.0 |
| C7-N8-C9 | 125.0 |
| N8-C9-C10 | 128.9 |
| C9-C10-C11 | 110.7 |
| C9-C10-C18 | 111.4 |